## Bonds broken and formed, calculated (isolated molecules, 298.15 K, bond dissociation enthalpies in kJ/mol, ±2 kJ/mol)

CCCP(=O)(O)O + bromine, BrBr → hydrogen bromide, Br + CC(Br)CP(=O)(O)O: ΔH -49.5 kJ/mol
  broken: H-C in CCCP(=O)(O)O 409.6, Br-Br in bromine, BrBr 192.5
  formed: H-Br in hydrogen bromide, Br 364.7, C-Br in CC(Br)CP(=O)(O)O 286.9

NCCP(=O)(O)O + hydrogen peroxide, OO → phosphoric acid, O=P(O)(O)O + ethanolamine, NCCO: ΔH -305.4 kJ/mol
  broken: P-C in NCCP(=O)(O)O 405.9, O-O in hydrogen peroxide, OO 209.5
  formed: P-O in phosphoric acid, O=P(O)(O)O 516.0, C-O in ethanolamine, NCCO 404.8

O=P(O)(O)CB(O)O + chlorine, ClCl → hydrogen chloride, Cl + O=P(O)(O)C(Cl)B(O)O: ΔH -89.9 kJ/mol
  broken: H-C in O=P(O)(O)CB(O)O 412.7, Cl-Cl in chlorine, ClCl 242.0
  formed: H-Cl in hydrogen chloride, Cl 431.1, C-Cl in O=P(O)(O)C(Cl)B(O)O 313.5